Isomers (computed, isolated molecules, 298.15 K)

**C7H12O3 (±0.009 eV)**

| isomer | relative enthalpy (eV) |
| --- | --- |
| CC(C)[C@@H](O)/C=C\C(=O)O | 0.017 |
| CC(C)[C@@H](O)/C=C/C(=O)O | 0.000 |

**C13H18O2S (±0.011 eV)**

| isomer | relative enthalpy (eV) |
| --- | --- |
| CC(C)(C)c1cccc(/C=C\S(C)(=O)=O)c1 | 0.144 |
| CC(C)(C)c1cccc(/C=C/S(C)(=O)=O)c1 | 0.000 |

**C10H16BP (±0.02 eV)**

| isomer | relative enthalpy (eV) |
| --- | --- |
| Cc1ccc(CBP(C)C)cc1 | 0.263 |
| Cc1ccc(BCP(C)C)cc1 | 0.000 |